# Conformers (calculated, isolated molecules, atoms numbered as in the SMILES, hydrogens last, machine-learned potential, ±0.4 kJ/mol)

## C=CC[C@@](N)(C#N)OC(F)(F)F

conformer	shape	relative energy (kJ/mol)
1	C1-C2-C3-C4 -112°; C2-C3-C4-N5 61°; C3-C4-N5-H18 -178°; C3-C4-O8-C9 -162°; C4-O8-C9-F10 -38°	0.0
2	C1-C2-C3-C4 -109°; C2-C3-C4-N5 56°; C3-C4-N5-H18 -178°; C3-C4-O8-C9 -52°; C4-O8-C9-F10 -162°	2.9
3	C1-C2-C3-C4 114°; C2-C3-C4-N5 -63°; C3-C4-N5-H18 40°; C3-C4-O8-C9 -165°; C4-O8-C9-F10 -36°	6.4
4	C1-C2-C3-C4 128°; C2-C3-C4-N5 -56°; C3-C4-N5-H18 -53°; C3-C4-O8-C9 -48°; C4-O8-C9-F10 -163°	9.3
5	C1-C2-C3-C4 118°; C2-C3-C4-N5 48°; C3-C4-N5-H18 -64°; C3-C4-O8-C9 -52°; C4-O8-C9-F10 -160°	10.3

## C=CC[C@@](N)(C#N)[S@@](C)=O

conformer	shape	relative energy (kJ/mol)
1	C1-C2-C3-C4 112°; C2-C3-C4-N5 -65°; C3-C4-N5-H16 154°; C3-C4-S8-C9 -176°	0.0
2	C1-C2-C3-C4 -116°; C2-C3-C4-N5 -57°; C3-C4-N5-H16 -66°; C3-C4-S8-C9 -54°	1.6
3	C1-C2-C3-C4 127°; C2-C3-C4-N5 -50°; C3-C4-N5-H16 -177°; C3-C4-S8-C9 -56°	3.6
4	C1-C2-C3-C4 110°; C2-C3-C4-N5 -64°; C3-C4-N5-H16 -43°; C3-C4-S8-C9 -163°	3.8
5	C1-C2-C3-C4 105°; C2-C3-C4-N5 54°; C3-C4-N5-H16 173°; C3-C4-S8-C9 -161°	5.9

## C=CC[C@@](N)(C#N)c1ccc(C#N)cc1

conformer	shape	relative energy (kJ/mol)
1	C1-C2-C3-C4 -114°; C2-C3-C4-N5 -178°; C3-C4-N5-H21 60°; C3-C4-C8-C9 -103°	0.0
2	C1-C2-C3-C4 110°; C2-C3-C4-N5 177°; C3-C4-N5-H21 58°; C3-C4-C8-C9 74°	0.8
3	C1-C2-C3-C4 -102°; C2-C3-C4-N5 -57°; C3-C4-N5-H21 63°; C3-C4-C8-C9 -95°	1.8
4	C1-C2-C3-C4 119°; C2-C3-C4-N5 62°; C3-C4-N5-H21 177°; C3-C4-C8-C9 94°	3.4
5	C1-C2-C3-C4 -108°; C2-C3-C4-N5 65°; C3-C4-N5-H21 -173°; C3-C4-C8-C9 100°	8.9

## C=CC[C@@](N)(C#N)c1ccc(C)cc1

conformer	shape	relative energy (kJ/mol)
1	C1-C2-C3-C4 111°; C2-C3-C4-N5 -61°; C3-C4-N5-H20 175°; C3-C4-C8-C9 82°	0.0
2	C1-C2-C3-C4 112°; C2-C3-C4-N5 177°; C3-C4-N5-H20 62°; C3-C4-C8-C9 73°	3.9
3	C1-C2-C3-C4 -114°; C2-C3-C4-N5 -178°; C3-C4-N5-H20 63°; C3-C4-C8-C9 74°	4.0
4	C1-C2-C3-C4 -103°; C2-C3-C4-N5 -56°; C3-C4-N5-H20 65°; C3-C4-C8-C9 82°	5.0
5	C1-C2-C3-C4 119°; C2-C3-C4-N5 62°; C3-C4-N5-H20 61°; C3-C4-C8-C9 95°	7.5

## C=CC[C@@](N)(C#N)c1ccco1

conformer	shape	relative energy (kJ/mol)
1	C1-C2-C3-C4 111°; C2-C3-C4-N5 -64°; C3-C4-N5-H18 171°; C3-C4-C8-C9 108°	0.0
2	C1-C2-C3-C4 -114°; C2-C3-C4-N5 -180°; C3-C4-N5-H18 180°; C3-C4-C8-C9 -126°	3.7
3	C1-C2-C3-C4 113°; C2-C3-C4-N5 176°; C3-C4-N5-H18 179°; C3-C4-C8-C9 -128°	4.4
4	C1-C2-C3-C4 -115°; C2-C3-C4-N5 -177°; C3-C4-N5-H18 -179°; C3-C4-C8-C9 -123°	4.5
5	C1-C2-C3-C4 -109°; C2-C3-C4-N5 62°; C3-C4-N5-H18 -48°; C3-C4-C8-C9 136°	7.1

## C=CC[C@@](N)([SiH3])C#N

conformer	shape	relative energy (kJ/mol)
1	C1-C2-C3-C4 -111°; C2-C3-C4-N5 63°; C3-C4-N5-H14 -174°	0.0
2	C1-C2-C3-C4 119°; C2-C3-C4-N5 -178°; C3-C4-N5-H14 -177°	3.2
3	C1-C2-C3-C4 103°; C2-C3-C4-N5 58°; C3-C4-N5-H14 178°	6.0
4	C1-C2-C3-C4 -125°; C2-C3-C4-N5 -65°; C3-C4-N5-H14 -180°	7.1
5	C1-C2-C3-C4 125°; C2-C3-C4-N5 -51°; C3-C4-N5-H14 -168°	12.3